# Computed tautomers (isolated molecules, 298.15 K, ±1.5 kJ/mol)

| tautomer A | tautomer B | ΔH (A to B) (kJ/mol) | ΔG (A to B) (kJ/mol) | B at equilibrium (%) |
| --- | --- | --- | --- | --- |
| NC(N)=C(O)OCCl | NC(N)C(=O)OCCl | -88.8 | -89.4 | >99 |
| N=C(N)C(O)OCCl | NC(N)C(=O)OCCl | -16.7 | -19.1 | >99 |
| CC(O)=CCC(O)Br | CC(=O)CCC(O)Br | -41.4 | -43.3 | >99 |
| C=C(O)CCC(O)Br | CC(=O)CCC(O)Br | -52.7 | -57.0 | >99 |
| C=C(O)OC1CCCC1 | CC(=O)OC1CCCC1 | -106.8 | -111.4 | >99 |
| O=C(O)C=C(O)OCl | O=C(O)CC(=O)OCl | -39.6 | -44.2 | >99 |
| O=C(C=C(O)O)OCl | O=C(O)CC(=O)OCl | -28.4 | -33.6 | >99 |
| COc1cc(F)[nH]n1 | COc1cc(F)n[nH]1 | -3.8 | -3.8 | 82 |
| CP(C)N1CC1=C(O)O | CP(C)N1CC1C(=O)O | -164.7 | -159.2 | >99 |
| C=C(O)CCC(O)=NC | CNC(=O)CCC(C)=O | -102.3 | -108.9 | >99 |
| CN=C(O)CCC(C)=O | CNC(=O)CCC(C)=O | -54.4 | -57.3 | >99 |
| CNC(O)=CC=C(C)O | CNC(=O)CCC(C)=O | -133.5 | -138.8 | >99 |
| CNC(O)=CCC(C)=O | CNC(=O)CCC(C)=O | -91.3 | -96.1 | >99 |
| C=C(O)C=CF | CC(=O)C=CF | -42.3 | -45.8 | >99 |